**Reaction thermochemistry (calculated, isolated molecules, 298.15 K, from a machine-learned potential, ±3 kJ/mol)**

| reaction | type | reaction enthalpy (kJ/mol) |
| --- | --- | --- |
| C=C(c1ccc(Cl)cc1)C1CO1 + O (water) = C=C(c1ccc(Cl)cc1)C(O)CO | opening of the epoxide with water | -94 |
| C=C(c1ccc(Cl)cc1)C1CO1 + ClCl (chlorine) = C=C(c1ccc(Cl)c(Cl)c1)C1CO1 + Cl (hydrogen chloride) | chlorination of the aromatic ring | -118 |
| C=C(c1ccc(Cl)cc1)C1CO1 + ClCl (chlorine) = C=C(c1ccc(Cl)cc1Cl)C1CO1 + Cl (hydrogen chloride) | chlorination of the aromatic ring | -118 |
| C=C(c1ccc(Cl)cc1)C1CO1 + C (methane) = C=Cc1ccc(Cl)cc1 + CC1CO1 (methyloxirane) | exchange of groups with methane | 15 |
| C=C(c1ccc(OC)cc1)C1CO1 + O[N+](=O)[O-] (nitric acid) = C=C(c1ccc(OC)c([N+](=O)[O-])c1)C1CO1 + O (water) | nitration of the aromatic ring with nitric acid | -103 |
| C=C(c1ccc(OC)cc1)C1CO1 + ClCl (chlorine) = C=C(c1ccc(OC)cc1Cl)C1CO1 + Cl (hydrogen chloride) | chlorination of the aromatic ring | -117 |
| C=C(c1ccc(OC)cc1)C1CO1 + ClCl (chlorine) = C=C(c1ccc(OC)c(Cl)c1)C1CO1 + Cl (hydrogen chloride) | chlorination of the aromatic ring | -116 |
| C=C(c1ccc(OC)cc1)C1CO1 + Br (hydrogen bromide) = COc1ccc(C(C)(Br)C2CO2)cc1 | addition of hydrogen bromide to the C=C bond | -64 |
| C#CC(=O)C1CO1 + CO (methanol) = C#CC(O)(OC)C1CO1 | addition of methanol to the carbonyl group | -47 |
| C#CC(=O)C1CO1 + NO (hydroxylamine) = C#CC(=NO)C1CO1 + O (water) | oxime formation | -52 |
| C#CC(=O)C1CO1 + O (water) = C#CC(O)(O)C1CO1 | hydration of the carbonyl group | -27 |
| C#CC(=O)C1CO1 + C (methane) = C#CC=O (formylacetylene) + CC1CO1 (methyloxirane) | exchange of groups with methane | 31 |